**Isomers, computed (gas phase, 298.15 K)**

C11H12O2 (±0.6 kcal/mol)

isomer,ΔH relative to the lowest isomer listed (kcal/mol)
O/C(=C\c1ccccc1)C[C@H]1CO1,27.7
C=CO[C@H](O)/C=C/c1ccccc1,24.3
C=COC(=O)CCc1ccccc1,0.0

C6H8F3NO2 (±0.5 kcal/mol)

isomer,ΔH relative to the lowest isomer listed (kcal/mol)
COC/C=C/C=N/OC(F)(F)F,63.1
COC/N=C/C=C/OC(F)(F)F,39.8
C=CO[C@H](N)/C=C/OC(F)(F)F,36.5
CN(/C=C/C(F)(F)F)CC(=O)O,5.6
CC(=O)N/C=C\[C@H](O)C(F)(F)F,1.0
CC(=O)N[C@H](O)/C=C/C(F)(F)F,0.0

C13H17N3O3 (±0.3 kcal/mol)

isomer,ΔH relative to the lowest isomer listed (kcal/mol)
C#C[C@H]1C[C@](C(=C)/C=C\NN)(C(=O)O)[C@]1(C=C)NO,2.2
C#C[C@H]1C[C@](C(=C)/C=C\NN)(C(=O)O)[C@@]1(C=C)NO,0.3
C#C[C@H]1C[C@](C(=C)/C=C/NN)(C(=O)O)[C@@]1(C=C)NO,0.1
C#C[C@H]1C[C@](C(=C)/C=C/NN)(C(=O)O)[C@]1(C=C)NO,0.0

C12H13N (±0.2 kcal/mol)

isomer,ΔH relative to the lowest isomer listed (kcal/mol)
CC/C(C)=C\c1ccc(C#N)cc1,0.1
CC/C(C)=C/c1ccc(C#N)cc1,0.0

C11H11BrN4O3 (±0.3 kcal/mol)

isomer,ΔH relative to the lowest isomer listed (kcal/mol)
CCOc1c(Br)nc(/C=N\c2ccno2)nc1OC,3.0
CCOc1c(Br)nc(/C=N/c2ccno2)nc1OC,0.0

C16H15NO (±0.8 kcal/mol)

isomer,ΔH relative to the lowest isomer listed (kcal/mol)
Nc1ccc(/C=C/c2cccc([C@H]3CO3)c2)cc1,37.0
CC(=O)C/C=C/c1cccc(-c2ccncc2)c1,16.5
N#Cc1ccc(Cc2cccc(CCO)c2)cc1,9.6
N#Cc1ccc(-c2cccc(CCCO)c2)cc1,7.9
CC(=O)Nc1cccc(/C=C/c2ccccc2)c1,0.0

C12H18N2O2 (±0.7 kcal/mol)

isomer,ΔH relative to the lowest isomer listed (kcal/mol)
COc1ccnnc1CC[C@H]1CCCCO1,42.7
CCO[C@H]1CC[C@@H](Oc2ccccn2)NC1,14.6
O=C(O[C@H]1CCCCNCC1)c1ccc[nH]1,9.8
CN(C)CNC(=O)OCCc1ccccc1,2.3
CN(C)COC(=O)NCCc1ccccc1,0.0

C6H11N3 (±0.19 kcal/mol)

isomer,ΔH relative to the lowest isomer listed (kcal/mol)
CC(C)(C)/C=C\N=[N+]=[N-],1.4
CC(C)(C)/C=C/N=[N+]=[N-],0.0